Reaction enthalpies from bond strengths (calculated, isolated molecules, 298.15 K, bond dissociation enthalpies in kJ/mol, from a machine-learned potential, ±1.9 kJ/mol):

Cc1ncccn1 + Cl → Cc1ncc(Cl)cn1 + [H][H]
Broken: C-H in Cc1ncccn1 479.4, Cl-H in Cl 431.1
Formed: C-Cl in Cc1ncc(Cl)cn1 405.6, H-H in [H][H] 435.4
ΔH = 910.5 - 841.0 = 69.5 kJ/mol

O=C(CS)SCO + [H][H] → O + CSC(=O)CS
Broken: O-C in O=C(CS)SCO 377.0, H-H in [H][H] 435.4
Formed: O-H in O 496.4, C-H in CSC(=O)CS 400.8
ΔH = 812.4 - 897.2 = -84.8 kJ/mol